# Calculated electron affinities of radicals (isolated molecules, 298.15 K, ±2 kJ/mol)

radical	anion	electron affinity (kJ/mol)
[C]#Cc1ccc(-c2ccccc2)s1	[C-]#Cc1ccc(-c2ccccc2)s1	306